Distorted molecules, calculated positions (Å), displacements from the relaxed shape (Å), forces (eV/Å, ±0.009) and work on the way back, half of force times distance (eV). Atoms in the order of the SMILES, hydrogens last

CS(=O)(=O)COC(=O)CC(F)F

20
positions, displacements, forces, work
C 0.10 -3.01 0.77 -0.19 -0.23 0.09 0.97 10.84 -0.59 1.37
S -1.28 -1.99 0.26 -0.05 0.02 0.05 -0.26 -5.64 2.33 -0.01
O -1.30 -1.73 -1.11 -0.15 -0.10 0.06 0.63 1.53 -2.22 0.19
O -2.35 -2.85 0.73 -0.05 -0.02 0.04 -0.48 1.49 0.48 -0.01
C -1.23 -0.62 1.29 0.09 -0.14 0.10 -2.26 3.07 -6.98 0.67
O -1.00 0.83 0.22 0.14 0.16 -0.17 -14.15 -4.57 6.20 1.88
C 0.07 0.97 -0.11 -0.05 0.07 -0.09 15.73 -3.84 0.21 0.54
O 1.08 0.31 0.36 0.02 0.07 0.02 -2.09 1.00 -1.06 0.00
C 0.30 1.97 -1.02 0.13 -0.07 -0.03 -4.55 4.50 -3.66 0.40
C 1.68 2.47 -1.11 0.11 -0.13 0.00 -0.71 5.37 -0.62 0.39
F 1.58 3.60 -2.16 -0.01 0.09 -0.05 0.59 -2.78 2.41 0.19
F 1.87 3.32 0.18 -0.02 0.07 0.15 0.39 -3.00 -3.61 0.38
H 1.06 -2.03 0.35 -0.05 0.09 -0.08 -2.23 -2.37 1.51 0.11
H 0.30 -3.51 0.01 -0.03 0.19 -0.09 1.50 -5.91 -5.72 0.33
H 0.28 -3.03 1.75 0.03 -0.02 0.01 0.43 -1.12 3.78 -0.04
H -2.17 -0.36 1.57 0.16 0.08 0.00 -2.96 0.71 0.25 0.21
H -0.71 -0.64 2.08 -0.12 -0.11 0.08 4.88 -0.06 5.10 0.09
H -0.25 1.76 -2.10 -0.10 0.11 -0.14 1.83 0.38 2.54 0.25
H -0.54 2.74 -0.52 -0.02 -0.08 0.18 2.74 -0.64 -1.86 0.17
H 2.42 1.76 -1.55 0.09 -0.09 -0.24 -0.01 1.04 1.49 0.23

Sum of the work: 7.32 eV. Energy above the relaxed shape: 8.42 eV

C=C[C@H](OC/C=C\OC)OC(F)(F)F

25
positions, displacements, forces, work
C 3.50 -2.05 0.65 -0.03 0.09 -0.11 4.56 0.83 7.88 0.46
C 2.64 -1.31 1.23 0.14 0.08 0.07 -6.58 0.76 -2.92 0.53
C 1.19 -1.18 0.20 -0.12 -0.02 -0.10 4.83 2.88 2.99 0.47
O 1.08 0.38 0.19 0.01 0.19 -0.04 1.87 -5.80 1.81 0.58
C 0.11 0.64 -0.68 0.05 0.10 0.05 -4.54 -8.10 0.27 0.51
C -0.13 1.92 -0.76 -0.13 -0.11 0.03 18.35 -1.74 -2.73 1.14
C -1.00 2.63 -0.73 0.14 -0.08 -0.03 -20.12 14.68 1.53 2.02
O -2.40 2.13 -0.54 -0.05 0.02 0.05 3.50 -1.76 -1.13 0.13
C -3.34 2.98 -0.11 0.04 0.02 0.00 -3.24 1.29 4.14 0.05
O 0.07 -1.80 0.80 -0.08 -0.01 -0.14 3.72 8.98 5.53 0.58
C -0.32 -2.85 0.54 0.00 0.03 0.20 -5.61 -9.90 -8.89 1.04
F -1.44 -3.26 1.21 -0.12 0.10 0.15 3.23 -0.03 -0.77 0.25
F -0.86 -2.67 -0.92 -0.07 -0.03 -0.02 0.02 -0.60 1.96 0.01
F 0.68 -3.93 0.00 0.08 -0.09 -0.21 -2.13 2.28 3.16 0.52
H 4.32 -2.39 1.37 -0.06 -0.09 -0.02 -0.48 0.58 -1.40 0.00
H 3.42 -2.54 -0.14 -0.11 0.08 0.07 -0.77 -3.40 -6.59 0.32
H 2.48 -0.94 2.20 0.00 -0.03 0.07 0.36 0.49 0.76 -0.02
H 1.32 -1.77 -0.70 -0.10 -0.16 -0.01 0.26 1.19 -0.53 0.11
H 0.29 0.11 -1.57 -0.06 -0.01 0.13 0.48 -0.18 -1.92 0.14
H -0.94 0.07 -0.38 -0.04 -0.05 0.06 2.04 1.37 -0.33 0.08
H 0.92 2.67 -1.02 0.00 0.09 -0.09 -2.57 -2.37 0.84 0.14
H -1.09 3.78 -0.77 0.07 -0.02 -0.02 0.56 -2.00 -0.13 -0.04
H -4.39 2.48 -0.09 -0.09 0.09 0.06 1.96 0.60 -0.56 0.08
H -3.40 3.90 -0.69 0.07 0.05 0.05 0.02 0.20 0.24 -0.01
H -3.28 3.23 1.14 -0.10 -0.03 0.22 0.30 -0.26 -3.18 0.36

Sum of the work: 9.46 eV. Energy above the relaxed shape: 9.92 eV